Geometry (calculated, gas phase, Å, at the energy minimum):

C(=C\[C@H]1Cc2ccccc2CCN1)/c1nnn[nH]1, C13H15N5

Rotational constants (GHz): 0.630, 0.287, 0.238

33
C(=C\[C@H]1Cc2ccccc2CCN1)/c1nnn[nH]1
C -1.2417 -1.2625 1.4865
C -0.3850 -0.2450 1.6004
C -0.7248 1.2126 1.3892
C 0.4915 1.9467 0.7983
C 1.0897 1.2689 -0.4042
C 2.3773 0.7395 -0.3410
C 2.9387 0.0739 -1.4264
C 2.2048 -0.0642 -2.5964
C 0.9215 0.4680 -2.6698
C 0.3506 1.1345 -1.5878
C -1.0501 1.6767 -1.6815
C -2.0335 0.9919 -0.7341
N -1.9379 1.4926 0.6345
C -0.8757 -2.6538 1.6765
N -1.7156 -3.6541 1.8539
N -0.9508 -4.7703 1.9825
N 0.3020 -4.4888 1.8821
N 0.3701 -3.1592 1.6924
H -2.2814 -1.1013 1.2363
H 0.6458 -0.4470 1.8794
H -0.8926 1.6502 2.3780
H 1.2556 2.0173 1.5742
H 0.1746 2.9628 0.5581
H 2.9505 0.8578 0.5708
H 3.9395 -0.3283 -1.3575
H 2.6263 -0.5795 -3.4478
H 0.3504 0.3640 -3.5836
H -1.0627 2.7495 -1.4740
H -1.4066 1.5389 -2.7028
H -3.0478 1.2139 -1.0651
H -1.8909 -0.0925 -0.8157
H -2.7467 1.2001 1.1647
H 1.2551 -2.7135 1.5295

C(=C/[C@H]1Cc2cccnc2C1)/c1cn[nH]n1, C12H12N4

Rotational constants (GHz): 1.431, 0.249, 0.229

28
C(=C/[C@H]1Cc2cccnc2C1)/c1cn[nH]n1
C -1.3048 0.0937 2.5702
C -0.1471 -0.3080 2.0278
C 0.1646 -0.4398 0.5744
C 0.8026 0.8343 -0.0361
C 1.5846 0.2879 -1.1964
C 2.1044 0.9090 -2.3177
C 2.8080 0.1164 -3.2227
C 2.9611 -1.2404 -2.9632
N 2.4655 -1.8569 -1.8807
C 1.7933 -1.0844 -1.0348
C 1.1640 -1.5637 0.2443
C -2.5163 0.4963 1.8686
C -3.8127 0.6178 2.4024
N -4.6458 1.0195 1.4465
N -3.8535 1.1318 0.3951
N -2.5761 0.8418 0.5741
H -1.3805 0.1270 3.6497
H 0.6588 -0.5522 2.7125
H -0.7563 -0.6224 0.0200
H 1.4759 1.3071 0.6855
H 0.0435 1.5639 -0.3124
H 1.9684 1.9677 -2.4942
H 3.2312 0.5402 -4.1218
H 3.5042 -1.8680 -3.6575
H 1.9311 -1.6435 1.0213
H 0.6973 -2.5409 0.1398
H -4.1635 0.4311 3.4012
H -4.2020 1.4347 -0.4960

C(=C/[C@@H]1CS1)/[C@H]1N[C@H]2CCCC[C@H]2CS1, C12H19NS2

Rotational constants (GHz): 0.840, 0.244, 0.210

34
C(=C/[C@@H]1CS1)/[C@H]1N[C@H]2CCCC[C@H]2CS1
C 1.1458 0.0408 2.8014
C 0.3885 0.8005 3.5991
C -1.0003 1.1922 3.3124
C -1.5298 2.4505 3.8885
S -2.2001 0.9713 4.6824
C 0.6702 -0.5303 1.4899
N 0.3542 0.4983 0.5282
C -0.2821 0.0214 -0.7093
C 0.0954 0.9888 -1.8261
C -0.4765 0.5797 -3.1758
C -0.0176 -0.8276 -3.5342
C -0.4543 -1.8070 -2.4520
C 0.0547 -1.4414 -1.0544
C 1.5428 -1.7068 -0.8662
S 1.9812 -1.6905 0.9005
H 2.1615 -0.1856 3.0994
H 0.7981 1.1632 4.5349
H -1.3875 0.9116 2.3446
H -0.8610 3.0367 4.5037
H -2.2330 3.0157 3.2943
H -0.2376 -1.1135 1.6550
H 1.1993 1.0140 0.3114
H -1.3688 0.0765 -0.5697
H 1.1877 1.0280 -1.9039
H -0.2363 1.9893 -1.5431
H -0.1710 1.2941 -3.9408
H -1.5693 0.6036 -3.1349
H 1.0710 -0.8399 -3.6388
H -0.4301 -1.1326 -4.4965
H -1.5482 -1.8202 -2.4236
H -0.1361 -2.8229 -2.6940
H -0.4705 -2.0884 -0.3464
H 1.8084 -2.6951 -1.2393
H 2.1512 -0.9743 -1.3967

C(=C/[C@@H]1CS1)/[C@H]1N[C@@H]2CCCC[C@@H]2CS1, C12H19NS2

Rotational constants (GHz): 0.764, 0.333, 0.266

34
C(=C/[C@@H]1CS1)/[C@H]1N[C@@H]2CCCC[C@@H]2CS1
C 1.1912 1.8931 1.7544
C 0.1488 2.1520 2.5532
C -1.2581 1.8392 2.2461
C -2.3336 2.4767 3.0359
S -2.1162 0.7242 3.4343
C 1.1128 1.1849 0.4312
N 0.4534 -0.1146 0.5372
C -0.4844 -0.4707 -0.5274
C -0.9400 -1.9114 -0.3158
C 0.1836 -2.9176 -0.5380
C 0.8069 -2.7359 -1.9172
C 1.2926 -1.3034 -2.1078
C 0.1579 -0.3006 -1.9070
C 0.6376 1.1447 -2.1805
S 0.3402 2.2906 -0.8099
H 2.1756 2.2036 2.0770
H 0.3264 2.6228 3.5132
H -1.4900 1.6188 1.2137
H -2.0377 3.1597 3.8203
H -3.2547 2.7203 2.5270
H 2.1265 1.0339 0.0540
H -0.0221 -0.1809 1.4269
H -1.3708 0.1775 -0.5020
H -1.3531 -2.0108 0.6913
H -1.7584 -2.1141 -1.0125
H -0.2020 -3.9320 -0.4258
H 0.9507 -2.7733 0.2246
H 1.6322 -3.4353 -2.0581
H 0.0610 -2.9648 -2.6853
H 1.7187 -1.1723 -3.1053
H 2.0871 -1.0881 -1.3872
H -0.6292 -0.5378 -2.6295
H 1.7100 1.1490 -2.3837
H 0.1372 1.5729 -3.0473

C(=C/[C@H]1NC[C@@H]2CNCNC[C@H]2N1)/[C@H]1CCC[C@@H]2CNCC[C@@H]2C1, C19H35N5

Rotational constants (GHz): 0.496, 0.092, 0.088

59
C(=C/[C@H]1NC[C@@H]2CNCNC[C@H]2N1)/[C@H]1CCC[C@@H]2CNCC[C@@H]2C1
C -0.7025 0.3556 1.7986
C -0.8406 -0.9598 1.6194
C -0.5922 -1.6814 0.3239
N -0.3565 -3.0932 0.6080
C -0.2651 -3.8893 -0.6117
C -1.4416 -3.6699 -1.5603
C -1.3582 -4.5403 -2.8082
N -2.6285 -4.5209 -3.5249
C -2.7309 -3.5358 -4.5992
N -2.3413 -2.2018 -4.2104
C -2.6329 -1.7834 -2.8463
C -1.5402 -2.1730 -1.8525
N -1.6713 -1.3900 -0.6249
C -0.2527 1.3255 0.7394
C -1.1021 2.6026 0.7732
C -0.8051 3.6111 1.8851
C 0.5214 4.3492 1.6892
C 1.7751 3.6600 2.2395
C 3.0057 4.2041 1.5068
N 4.2811 3.6219 1.9040
C 4.2344 2.1655 1.8122
C 3.0881 1.5596 2.6117
C 1.7289 2.1256 2.1876
C 1.2629 1.5792 0.8292
H -0.9327 0.7564 2.7804
H -1.1608 -1.5787 2.4514
H 0.3233 -1.3114 -0.1500
H -1.1211 -3.4429 1.1761
H -0.1832 -4.9414 -0.3334
H 0.6673 -3.6188 -1.1191
H -2.3616 -3.9647 -1.0413
H -0.5129 -4.2272 -3.4396
H -1.1548 -5.5680 -2.4998
H -2.8564 -5.4355 -3.8875
H -3.7749 -3.5397 -4.9200
H -2.1134 -3.7904 -5.4699
H -1.3665 -2.0446 -4.4157
H -2.7262 -0.6966 -2.8179
H -3.5929 -2.2084 -2.5479
H -0.5851 -1.8609 -2.3023
H -2.5644 -1.5864 -0.1823
H -0.4478 0.8541 -0.2254
H -2.1512 2.3016 0.8268
H -0.9801 3.1209 -0.1826
H -1.6124 4.3459 1.8835
H -0.8371 3.1342 2.8686
H 0.4592 5.3422 2.1394
H 0.6531 4.5195 0.6150
H 1.8801 3.9309 3.2974
H 2.8882 4.0237 0.4334
H 3.0587 5.2870 1.6351
H 4.4803 3.8827 2.8631
H 4.1311 1.9074 0.7544
H 5.1917 1.7648 2.1455
H 3.2531 1.7835 3.6708
H 3.0805 0.4715 2.5116
H 1.0086 1.7925 2.9371
H 1.7659 0.6269 0.6393
H 1.5585 2.2489 0.0163

C(=C/[C@H]1NC[C@@H]2CNCNC[C@H]2N1)/[C@@H]1CCC[C@H]2CNCC[C@H]2C1, C19H35N5

Rotational constants (GHz): 0.350, 0.142, 0.113

59
C(=C/[C@H]1NC[C@@H]2CNCNC[C@H]2N1)/[C@@H]1CCC[C@H]2CNCC[C@H]2C1
C 0.4403 2.3235 2.0315
C 1.5735 1.6263 2.1352
C 2.0610 0.6414 1.1132
N 3.4857 0.4231 1.2568
C 3.9626 -0.5816 0.3104
C 3.1636 -1.8856 0.3483
C 3.6797 -2.9069 -0.6696
N 3.5164 -4.3041 -0.2948
C 2.1448 -4.7609 -0.1478
N 1.2202 -4.0254 0.6980
C 0.7416 -2.7661 0.1631
C 1.6865 -1.5473 0.1706
N 1.3197 -0.6212 1.2417
C -0.5333 2.2555 0.8908
C -0.8483 3.6701 0.3786
C -1.2427 3.7519 -1.0990
C -2.0239 2.5569 -1.6424
C -3.1918 2.0766 -0.7724
C -4.2700 1.4243 -1.6485
N -3.8465 0.1842 -2.2877
C -3.3809 -0.7883 -1.3057
C -2.3245 -0.2517 -0.3399
C -2.7915 1.0544 0.3077
C -1.8132 1.5504 1.3736
H 0.1673 2.9920 2.8431
H 2.1935 1.7422 3.0166
H 1.9263 1.0537 0.1006
H 3.6538 0.0891 2.2003
H 3.9048 -0.1495 -0.6939
H 5.0163 -0.7765 0.5141
H 3.2848 -2.3128 1.3497
H 4.7463 -2.7385 -0.8348
H 3.1902 -2.7539 -1.6367
H 4.0276 -4.4823 0.5602
H 2.1956 -5.7855 0.2179
H 1.6949 -4.7854 -1.1428
H 1.5602 -3.9324 1.6450
H -0.1641 -2.4862 0.7065
H 0.4334 -2.9680 -0.8647
H 1.5918 -1.0453 -0.8109
H 0.3250 -0.4258 1.2042
H -0.0807 1.6746 0.0820
H 0.0189 4.3131 0.5380
H -1.6479 4.0803 1.0012
H -0.3400 3.8650 -1.7034
H -1.8265 4.6622 -1.2520
H -2.4113 2.8334 -2.6275
H -1.3337 1.7314 -1.8236
H -3.6423 2.9480 -0.2822
H -5.1438 1.1905 -1.0334
H -4.5946 2.1194 -2.4240
H -3.1074 0.3803 -2.9517
H -3.0133 -1.6679 -1.8340
H -4.2541 -1.1032 -0.7267
H -2.1400 -0.9946 0.4415
H -1.3767 -0.1099 -0.8684
H -3.7169 0.8078 0.8438
H -1.5360 0.6901 1.9913
H -2.3304 2.2451 2.0430